# Electron affinities of radicals (computed, gas phase, 298.15 K, machine-learned potential, ±0.5 kcal/mol)

| radical | anion | electron affinity (kcal/mol) |
| --- | --- | --- |
| CSCOC(=O)[N]CNC(C)=O | CSCOC(=O)[N-]CNC(C)=O | 76.4 |
| CSCOC(=O)NC[N]C(C)=O | CSCOC(=O)NC[N-]C(C)=O | 76.1 |
| [CH2]C(=O)NCNC(=O)OCSC | [CH2-]C(=O)NCNC(=O)OCSC | 48.5 |